**Enthalpies of homolysis, calculated (gas phase, 298.15 K, some bonds left out, ±2 kJ/mol)**

CS(=O)(=O)C(=O)CCC(=O)O:

{"bond": "C-S", "radicals_formed": "methyl radical, [CH3] + O=C(O)CCC(=O)[S](=O)=O", "enthalpy_of_homolysis_kj_per_mol": 290}
{"bond": "C-S", "radicals_formed": "C[S](=O)=O + O=[C]CCC(=O)O", "enthalpy_of_homolysis_kj_per_mol": 250}
{"bond": "C-C", "radicals_formed": "[CH2]C(=O)S(C)(=O)=O + [CH2]C(=O)O", "enthalpy_of_homolysis_kj_per_mol": 340}
{"bond": "C-C", "radicals_formed": "[CH2]CC(=O)S(C)(=O)=O + O=[C]O", "enthalpy_of_homolysis_kj_per_mol": 390}
{"bond": "C-O", "radicals_formed": "CS(=O)(=O)C(=O)CC[C]=O + hydroxyl radical, [OH]", "enthalpy_of_homolysis_kj_per_mol": 462}
{"bond": "C-H", "radicals_formed": "[CH2]S(=O)(=O)C(=O)CCC(=O)O + hydrogen atom, [H]", "enthalpy_of_homolysis_kj_per_mol": 440}
{"bond": "C-H", "radicals_formed": "CS(=O)(=O)C(=O)[CH]CC(=O)O + hydrogen atom, [H]", "enthalpy_of_homolysis_kj_per_mol": 390}
{"bond": "C-H", "radicals_formed": "CS(=O)(=O)C(=O)C[CH]C(=O)O + hydrogen atom, [H]", "enthalpy_of_homolysis_kj_per_mol": 404}
{"bond": "O-H", "radicals_formed": "CS(=O)(=O)C(=O)CCC([O])=O + hydrogen atom, [H]", "enthalpy_of_homolysis_kj_per_mol": 465}

C#CC[Si](C)(C)C1CCCCC1:

{"bond": "C-C", "radicals_formed": "[C]#C + [CH2][Si](C)(C)C1CCCCC1", "enthalpy_of_homolysis_kj_per_mol": 525}
{"bond": "C-Si", "radicals_formed": "C#C[CH2] + C[Si](C)C1CCCCC1", "enthalpy_of_homolysis_kj_per_mol": 345}
{"bond": "C-Si", "radicals_formed": "C#CC[Si](C)C1CCCCC1 + methyl radical, [CH3]", "enthalpy_of_homolysis_kj_per_mol": 391}
{"bond": "C-Si", "radicals_formed": "C#CC[Si](C)C + [CH]1CCCCC1", "enthalpy_of_homolysis_kj_per_mol": 367}
{"bond": "C-H", "radicals_formed": "[C]#CC[Si](C)(C)C1CCCCC1 + hydrogen atom, [H]", "enthalpy_of_homolysis_kj_per_mol": 545}
{"bond": "C-H", "radicals_formed": "C#C[CH][Si](C)(C)C1CCCCC1 + hydrogen atom, [H]", "enthalpy_of_homolysis_kj_per_mol": 371}
{"bond": "C-H", "radicals_formed": "C#CC[Si]([CH2])(C)C1CCCCC1 + hydrogen atom, [H]", "enthalpy_of_homolysis_kj_per_mol": 424}
{"bond": "C-H", "radicals_formed": "C#CC[Si](C)(C)[C]1CCCCC1 + hydrogen atom, [H]", "enthalpy_of_homolysis_kj_per_mol": 393}
{"bond": "C-H", "radicals_formed": "C#CC[Si](C)(C)C1[CH]CCCC1 + hydrogen atom, [H]", "enthalpy_of_homolysis_kj_per_mol": 412}
{"bond": "C-H", "radicals_formed": "C#CC[Si](C)(C)C1C[CH]CCC1 + hydrogen atom, [H]", "enthalpy_of_homolysis_kj_per_mol": 415}
{"bond": "C-H", "radicals_formed": "C#CC[Si](C)(C)C1CC[CH]CC1 + hydrogen atom, [H]", "enthalpy_of_homolysis_kj_per_mol": 414}

CC(=O)NN1CCN(C(=O)O)CC1:

{"bond": "C-C", "radicals_formed": "methyl radical, [CH3] + O=[C]NN1CCN(C(=O)O)CC1", "enthalpy_of_homolysis_kj_per_mol": 365}
{"bond": "C-N", "radicals_formed": "acetyl radical, C[C]=O + [NH]N1CCN(C(=O)O)CC1", "enthalpy_of_homolysis_kj_per_mol": 317}
{"bond": "N-N", "radicals_formed": "CC([NH])=O + O=C(O)N1CC[N]CC1", "enthalpy_of_homolysis_kj_per_mol": 299}
{"bond": "C-N", "radicals_formed": "CC(=O)NN1CC[N]CC1 + O=[C]O", "enthalpy_of_homolysis_kj_per_mol": 406}
{"bond": "C-O", "radicals_formed": "CC(=O)NN1CCN([C]=O)CC1 + hydroxyl radical, [OH]", "enthalpy_of_homolysis_kj_per_mol": 452}
{"bond": "C-H", "radicals_formed": "[CH2]C(=O)NN1CCN(C(=O)O)CC1 + hydrogen atom, [H]", "enthalpy_of_homolysis_kj_per_mol": 410}
{"bond": "N-H", "radicals_formed": "CC(=O)[N]N1CCN(C(=O)O)CC1 + hydrogen atom, [H]", "enthalpy_of_homolysis_kj_per_mol": 353}
{"bond": "C-H", "radicals_formed": "CC(=O)NN1[CH]CN(C(=O)O)CC1 + hydrogen atom, [H]", "enthalpy_of_homolysis_kj_per_mol": 398}
{"bond": "C-H", "radicals_formed": "CC(=O)NN1C[CH]N(C(=O)O)CC1 + hydrogen atom, [H]", "enthalpy_of_homolysis_kj_per_mol": 401}
{"bond": "O-H", "radicals_formed": "CC(=O)NN1CCN(C([O])=O)CC1 + hydrogen atom, [H]", "enthalpy_of_homolysis_kj_per_mol": 452}

N#Cc1ccc(C=CCO)cc1:

{"bond": "C-C", "radicals_formed": "[C]#N + OCC=Cc1cc[c]cc1", "enthalpy_of_homolysis_kj_per_mol": 561}
{"bond": "C-C", "radicals_formed": "N#Cc1cc[c]cc1 + [CH]=CCO", "enthalpy_of_homolysis_kj_per_mol": 490}
{"bond": "C-C", "radicals_formed": "[CH]=Cc1ccc(C#N)cc1 + [CH2]O", "enthalpy_of_homolysis_kj_per_mol": 409}
{"bond": "C-O", "radicals_formed": "[CH2]C=Cc1ccc(C#N)cc1 + hydroxyl radical, [OH]", "enthalpy_of_homolysis_kj_per_mol": 310}
{"bond": "C-H", "radicals_formed": "N#Cc1[c]cc(C=CCO)cc1 + hydrogen atom, [H]", "enthalpy_of_homolysis_kj_per_mol": 479}
{"bond": "C-H", "radicals_formed": "N#Cc1c[c]c(C=CCO)cc1 + hydrogen atom, [H]", "enthalpy_of_homolysis_kj_per_mol": 471}
{"bond": "C-H", "radicals_formed": "N#Cc1ccc([C]=CCO)cc1 + hydrogen atom, [H]", "enthalpy_of_homolysis_kj_per_mol": 431}
{"bond": "C-H", "radicals_formed": "N#Cc1ccc(C=[C]CO)cc1 + hydrogen atom, [H]", "enthalpy_of_homolysis_kj_per_mol": 458}
{"bond": "C-H", "radicals_formed": "N#Cc1ccc(C=C[CH]O)cc1 + hydrogen atom, [H]", "enthalpy_of_homolysis_kj_per_mol": 314}
{"bond": "O-H", "radicals_formed": "N#Cc1ccc(C=CC[O])cc1 + hydrogen atom, [H]", "enthalpy_of_homolysis_kj_per_mol": 440}